Geometry, calculated (isolated molecules, Å, at the energy minimum)

26
C9H12N2O3
O 1.7315 -3.6914 0.5616
H 0.2510 2.4319 -1.3058
H 1.5788 0.2739 -1.7295
C 0.7231 0.8947 0.1723
C -2.8233 -1.4761 -0.3466
C -0.6490 -1.2874 0.2583
H -3.6841 -2.1207 -0.4587
H -0.2605 2.8363 0.3424
C 1.1202 0.8909 1.6539
O 0.4524 -1.9343 0.8169
H 2.7355 0.9753 -0.5928
C 1.8646 0.3248 -0.6790
C 0.5136 2.3490 -0.2508
H -1.7751 1.6932 -0.7449
C -1.7387 0.6435 -0.4989
H 1.4425 2.8964 -0.0953
N 0.9803 -2.9774 -0.0307
H -3.7949 0.3072 -1.0377
H 2.0182 1.4948 1.7902
N -1.7150 -2.0477 0.1235
H 1.3261 -0.1134 2.0144
H 2.1627 -0.6676 -0.3525
H 0.3259 1.3224 2.2637
O 0.6458 -2.9682 -1.1796
C -2.8797 -0.1300 -0.6671
C -0.5520 0.0800 -0.0274
SMILES: CC(C)(C)c1cccnc1O[N+](=O)[O-]